Computed geometry (gas phase, Å, at the energy minimum):

C[C@@]1(NC(=O)CC(=O)O)CC[C@]1(CC1(C(=O)O)CCC1)[N+](=O)[O-], C14H20N2O7:

43
C[C@@]1(NC(=O)CC(=O)O)CC[C@]1(CC1(C(=O)O)CCC1)[N+](=O)[O-]
H 1.065 1.998 -0.066
C 0.525 -3.021 -1.411
H 0.635 0.364 2.940
C -0.119 -0.449 0.467
C -1.097 -2.489 -2.714
O -2.918 -2.472 0.016
H -1.598 -1.659 -3.209
H -1.102 0.623 3.204
N 0.610 1.967 0.838
H 0.746 -3.419 -3.622
C 0.777 3.022 1.662
H -1.637 -3.413 -2.915
O -1.640 -4.296 -0.129
H 2.798 3.662 1.767
H -2.554 0.734 0.963
H 0.416 -4.090 -1.252
C -0.571 -1.072 1.800
H -1.804 -0.460 -0.821
C -0.353 0.287 2.495
C 2.192 4.214 -0.162
C 1.876 4.010 1.294
O 2.043 -1.078 1.203
O 1.989 3.437 -1.062
C -0.400 0.967 1.108
C -1.789 1.488 0.776
H -2.409 -4.637 0.346
N 1.389 -0.562 0.313
H 2.992 5.451 -1.304
O 2.781 5.404 -0.362
H 1.392 -2.670 -0.860
H 1.631 4.963 1.754
C 0.422 -2.668 -2.908
C -1.896 -2.994 -0.358
H -1.623 -1.335 1.738
O 0.148 3.183 2.694
H 0.915 -1.724 -3.132
O 1.870 -0.080 -0.706
C -0.777 -0.818 -0.849
H -0.264 -0.290 -1.653
C -0.837 -2.309 -1.182
H -1.850 1.801 -0.266
H 0.009 -1.920 2.149
H -1.983 2.348 1.415

Rotational constants (GHz): 0.499, 0.156, 0.139

C[C@@]1(NC(=O)Nc2cccnc2)CCCC[C@@]1(/C=N/O)[N+](=O)[O-], C14H19N5O4:

42
C[C@@]1(NC(=O)Nc2cccnc2)CCCC[C@@]1(/C=N/O)[N+](=O)[O-]
N -5.503 -2.375 1.426
C 1.167 0.163 -0.091
C 3.086 2.358 -0.804
O -0.748 -0.232 2.007
H 3.486 1.100 -2.520
H -2.307 -1.175 3.272
C -4.406 -2.026 0.765
C 2.008 -0.815 0.732
H -4.455 -2.099 -0.318
O 0.223 2.313 -4.149
H 1.984 -1.812 0.290
C -3.194 -1.511 2.763
H 2.488 3.052 -1.399
O 0.853 -1.620 -2.472
C 2.493 2.240 0.592
C -5.467 -2.293 2.759
O 3.001 -1.544 -2.259
H -4.361 -1.826 4.534
H -6.371 -2.576 3.281
N -0.205 -0.345 -0.225
H 0.437 2.180 -0.033
C 1.753 0.345 -1.530
H 1.584 -0.872 1.731
N -2.153 -1.272 0.530
H -2.335 -1.391 -0.452
C -1.003 -0.589 0.872
C 3.131 1.000 -1.497
N 1.250 1.718 -3.424
C 0.786 1.081 -2.426
C 1.130 1.563 0.547
H 3.046 -0.504 0.812
N 1.898 -1.056 -2.147
H 0.708 1.459 1.543
H 4.097 2.764 -0.763
C -3.226 -1.585 1.373
H 3.170 1.678 1.239
H 0.691 2.754 -4.862
H -0.317 -0.993 -0.992
H 3.821 0.338 -0.979
H 2.383 3.227 1.041
H -0.279 1.047 -2.224
C -4.343 -1.872 3.455

Rotational constants (GHz): 0.501, 0.129, 0.122

C[C@@]1(NC(=O)Nc2cccnc2)CCCC[C@@]1(/C=N\O)[N+](=O)[O-], C14H19N5O4:

42
C[C@@]1(NC(=O)Nc2cccnc2)CCCC[C@@]1(/C=N\O)[N+](=O)[O-]
C 0.576 0.534 3.350
O -3.523 -1.000 1.552
H -2.155 -4.644 1.920
H -0.884 2.204 0.672
H 2.688 3.667 -4.744
N -0.691 -3.582 1.485
C -1.160 -1.131 1.648
C -0.476 0.140 1.043
H 1.008 -0.895 -4.744
H -0.307 -0.618 4.956
H 1.534 0.700 3.843
C -0.095 -0.719 3.891
O -2.487 -1.649 -0.228
H 1.520 -0.387 1.656
N -0.113 -0.191 -0.341
H 2.881 2.177 -6.722
H 0.672 -2.237 0.990
C 1.694 2.191 -3.546
N -2.515 -1.289 0.946
N 0.565 0.267 -2.474
H 1.249 1.326 1.447
H -1.746 1.583 2.084
O -2.006 -3.696 1.935
C 1.217 0.883 -3.549
C 2.301 2.659 -4.705
C -1.417 1.346 1.075
C 2.410 1.830 -5.812
H -1.885 -1.887 3.509
H -0.044 1.406 3.571
C -1.401 -0.982 3.151
H -2.093 -0.159 3.316
C 0.807 0.418 1.850
C 1.374 0.128 -4.716
H 0.576 -1.575 3.782
H -2.300 1.170 0.460
H 0.265 -0.678 -2.642
O 1.014 1.759 -0.798
H 1.597 2.806 -2.669
C 0.523 0.709 -1.167
C -0.339 -2.364 1.346
N 1.951 0.575 -5.825
H -0.786 -0.796 -0.793

Rotational constants (GHz): 0.552, 0.131, 0.120

C[C@@]1(NC(=O)Nc2cccnc2)COC[C@@H]1/C=N/O, C12H16N4O3:

35
C[C@@]1(NC(=O)Nc2cccnc2)COC[C@@H]1/C=N/O
H -1.422 -2.561 1.338
N -0.373 -1.412 3.186
H 1.038 -3.581 1.113
C 0.420 2.170 -0.964
C -0.741 2.696 -1.543
C 0.001 4.837 -1.349
N -0.960 3.991 -1.736
H -1.527 2.019 -1.865
O -1.641 -0.959 -1.285
C -2.051 -0.913 0.087
H 1.932 5.138 -0.472
H 2.325 2.693 -0.120
H -1.354 -2.993 -1.528
H -0.309 -4.227 0.174
H -0.337 0.274 -1.178
H -3.028 -1.387 0.189
H 2.082 -1.736 0.243
H -0.170 -1.925 -2.327
N 1.290 -1.323 -0.223
H 0.160 -1.054 4.931
C 1.186 4.414 -0.767
C 1.498 0.046 -0.301
C -0.407 -0.875 2.030
H 1.236 -3.886 -0.622
C 0.539 -3.546 0.144
C 1.416 3.058 -0.565
C -0.769 -2.074 -1.431
H -0.194 5.888 -1.513
C 0.071 -2.128 -0.154
N 0.469 0.778 -0.822
H -0.023 0.130 1.873
C -0.982 -1.663 0.905
O 2.561 0.518 0.066
O 0.204 -0.547 4.118
H -2.138 0.136 0.365

Rotational constants (GHz): 0.572, 0.248, 0.225